# Calculated tautomers (isolated molecules, 298.15 K, machine-learned potential, ±0.4 kcal/mol)

tautomer A: tautomer B, ΔH (A to B) (kcal/mol), ΔG (A to B) (kcal/mol), B at equilibrium (%)
O=C(O)CC(O)S: OC(O)=CC(O)S, 21.9, 21.7, <1
Nc1c[nH]c(CO)n1: Nc1cnc(CO)[nH]1, 2.6, 2.1, 3
O=CCC(=O)C=CBr: O=C(C=CO)C=CBr, -5.3, -4.1, >99
O=CCC(=O)C=CBr: O=CC=C(O)C=CBr, -5.8, -4.5, >99
Cc1nc(CO)c[nH]1: Cc1ncc(CO)[nH]1, 0.6, 0.7, 24
Cc1nc(CO)c[nH]1: C=C1NC=C(CO)N1, 27.0, 27.8, <1
COCC(=O)CC=O: COC=C(O)C=CO, 12.0, 12.4, <1
COCC(=O)CC=O: COCC(=O)C=CO, -3.8, -2.9, >99
COCC(=O)CC=O: COCC(O)=CC=O, -3.3, -2.2, 98
COCC(=O)CC=O: COC=C(O)CC=O, 7.2, 6.9, <1
CCN(C)C(=O)CCN: CCN(C)C(O)=CCN, 19.4, 20.4, <1
NCNc1c[nH]nn1: NCNc1cnn[nH]1, 0.1, 0.4, 34
NCNc1c[nH]nn1: NCNc1cn[nH]n1, -4.4, -4.4, >99
NCNc1c[nH]nn1: NCN=c1cn[nH][nH]1, 18.5, 19.1, <1
SC1=CCC1: S=C1CCC1, -4.4, -4.2, >99
C=NOC(=O)CB(O)O: C=NOC(O)=CB(O)O, 15.7, 16.1, <1
N#CNC(=O)NB(O)O: N#CNC(O)=NB(O)O, 20.7, 20.5, <1
N#CNC(=O)NB(O)O: N#CN=C(O)NB(O)O, 6.1, 6.7, <1
CC(C)(C)C=CO: CC(C)(C)CC=O, -8.5, -8.5, >99
NCC=C=CCC(=O)O: NCC=C=CC=C(O)O, 15.0, 16.7, <1